# Computed conformers (gas phase, atoms numbered as in the SMILES, hydrogens last, from a machine-learned potential, ±0.004 eV)

## C[C@]1(S)C[C@@H](N)CC[C@@]1(S)C#Cn1ncnn1

conformer	shape	relative energy (eV)
1	C1-C2-S3-H21 -171°; C4-C5-N6-H25 58°; C8-C9-S10-H31 -179°; C1 on C2 axial; S3 on C2 equatorial; N6 on C5 equatorial; S10 on C9 equatorial; C11 on C9 axial	0.000
2	C1-C2-S3-H21 -173°; C4-C5-N6-H25 -180°; C8-C9-S10-H31 -179°; C1 on C2 axial; S3 on C2 equatorial; N6 on C5 equatorial; S10 on C9 equatorial; C11 on C9 axial	0.008
3	C1-C2-S3-H21 42°; C4-C5-N6-H25 59°; C8-C9-S10-H31 166°; C1 on C2 axial; S3 on C2 equatorial; N6 on C5 equatorial; S10 on C9 equatorial; C11 on C9 axial	0.049
4	C1-C2-S3-H21 42°; C4-C5-N6-H25 65°; C8-C9-S10-H31 167°; C1 on C2 axial; S3 on C2 equatorial; N6 on C5 equatorial; S10 on C9 equatorial; C11 on C9 axial	0.050
5	C1-C2-S3-H21 62°; C4-C5-N6-H25 59°; C8-C9-S10-H31 80°; C1 on C2 axial; S3 on C2 equatorial; N6 on C5 equatorial; S10 on C9 equatorial; C11 on C9 axial	0.086

## O=[N+]([O-])[C@]1(OC(F)(F)F)CCCCN1/C=N\O

conformer	shape	relative energy (eV)
1	O1-N2-C4-O5 -81°; N2-C4-O5-C6 -52°; C4-O5-C6-F7 -53°; C13-N14-C15-N16 58°; C15-N16-O17-H27 177°	0.000
2	O1-N2-C4-O5 143°; N2-C4-O5-C6 -73°; C4-O5-C6-F7 160°; C13-N14-C15-N16 -22°; C15-N16-O17-H27 -176°	0.042
3	O1-N2-C4-O5 143°; N2-C4-O5-C6 -74°; C4-O5-C6-F7 158°; C13-N14-C15-N16 -55°; C15-N16-O17-H27 -176°	0.072
4	O1-N2-C4-O5 149°; N2-C4-O5-C6 -70°; C4-O5-C6-F7 34°; C13-N14-C15-N16 -48°; C15-N16-O17-H27 -175°	0.091

## COC(=O)c1cc(NC(=O)N[C@H]2CC[C@@H]3CS[C@H](C)[C@@H]32)ns1

conformer	shape	relative energy (eV)
1	C1-O2-C3-O4 0°; O2-C3-C5-C6 -1°; C6-C7-N8-C9 -174°; C7-N8-C9-O10 173°; N8-C9-N11-C12 175°; hydrogen bond N11-H···N21 1.95 Å	0.000
2	C1-O2-C3-O4 0°; O2-C3-C5-C6 0°; C6-C7-N8-C9 -7°; C7-N8-C9-O10 2°; N8-C9-N11-C12 -175°	0.018
3	C1-O2-C3-O4 0°; O2-C3-C5-C6 0°; C6-C7-N8-C9 4°; C7-N8-C9-O10 -2°; N8-C9-N11-C12 175°	0.030
4	C1-O2-C3-O4 -1°; O2-C3-C5-C6 179°; C6-C7-N8-C9 -11°; C7-N8-C9-O10 2°; N8-C9-N11-C12 -173°	0.047
5	C1-O2-C3-O4 0°; O2-C3-C5-C6 -1°; C6-C7-N8-C9 6°; C7-N8-C9-O10 -2°; N8-C9-N11-C12 171°	0.048